Calculated conformers of CP(C)[C@H]1CC[C@@H]1Br (isolated molecules, atoms numbered as in the SMILES, hydrogens last, ±0.4 kJ/mol)

conformer: shape; relative energy (kJ/mol)
1: C1-P2-C4-C5 178°; 0.0
2: C1-P2-C4-C5 -169°; 2.4
3: C1-P2-C4-C5 -44°; 5.4
4: C1-P2-C4-C5 -62°; 8.0